Bond dissociation enthalpies (computed, isolated molecules, 298.15 K, from a machine-learned potential, ±2 kJ/mol)

CC(=O)CCC(N)=S:

bond,radicals formed,bond dissociation enthalpy (kJ/mol)
C-C,[CH2]C(C)=O + [CH2]C(N)=S,325.0
C-C,[CH3] (methyl radical) + NC(=S)CC[C]=O,363.0
C-C,C[C]=O (acetyl radical) + [CH2]CC(N)=S,363.8
C-C,[CH2]CC(C)=O + N[C]=S,367.9
C-H,CC(=O)C[CH]C(N)=S + [H] (hydrogen atom),377.1
C-H,CC(=O)[CH]CC(N)=S + [H] (hydrogen atom),384.4
C-H,[CH2]C(=O)CCC(N)=S + [H] (hydrogen atom),403.5
N-H,CC(=O)CCC([NH])=S + [H] (hydrogen atom),410.1
C-N,CC(=O)CC[C]=S + [NH2] (amino radical),419.7

O=[N+]([O-])c1ccc(C2OC2B(O)O)cc1:

bond,radicals formed,bond dissociation enthalpy (kJ/mol)
C-N,O=[N+][O-] + OB(O)C1OC1c1cc[c]cc1,308.4
C-H,O=[N+]([O-])c1ccc([C]2OC2B(O)O)cc1 + [H] (hydrogen atom),395.9
C-H,O=[N+]([O-])c1ccc(C2O[C]2B(O)O)cc1 + [H] (hydrogen atom),406.7
C-B,O=[N+]([O-])c1ccc(C2[CH]O2)cc1 + O[B]O,458.7
C-C,O=[N+]([O-])c1cc[c]cc1 + OB(O)C1[CH]O1,461.7
C-H,O=[N+]([O-])c1c[c]c(C2OC2B(O)O)cc1 + [H] (hydrogen atom),475.9
C-H,O=[N+]([O-])c1[c]cc(C2OC2B(O)O)cc1 + [H] (hydrogen atom),484.2
O-H,[O]B(O)C1OC1c1ccc([N+](=O)[O-])cc1 + [H] (hydrogen atom),489.3
B-O,O=[N+]([O-])c1ccc(C2OC2[B]O)cc1 + [OH] (hydroxyl radical),635.8

CC(=O)Oc1cccc(C(=O)NCC#N)c1:

bond,radicals formed,bond dissociation enthalpy (kJ/mol)
C-O,C[C]=O (acetyl radical) + N#CCNC(=O)c1cccc([O])c1,324.7
C-N,CC(=O)Oc1cccc(C([NH])=O)c1 + [CH2]C#N,352.3
C-H,CC(=O)Oc1cccc(C(=O)N[CH]C#N)c1 + [H] (hydrogen atom),353.0
C-C,[CH3] (methyl radical) + N#CCNC(=O)c1cccc(O[C]=O)c1,395.3
C-N,CC(=O)Oc1cccc([C]=O)c1 + N#CC[NH],404.9
C-H,[CH2]C(=O)Oc1cccc(C(=O)NCC#N)c1 + [H] (hydrogen atom),412.0
C-O,CC([O])=O + N#CCNC(=O)c1c[c]ccc1,421.4
C-C,CC(=O)Oc1c[c]ccc1 + N#CCN[C]=O,431.6
N-H,CC(=O)Oc1cccc(C(=O)[N]CC#N)c1 + [H] (hydrogen atom),450.0
C-C,[CH2]NC(=O)c1cccc(OC(C)=O)c1 + [C]#N,458.4
C-H,CC(=O)Oc1[c]c(C(=O)NCC#N)ccc1 + [H] (hydrogen atom),462.3
C-H,CC(=O)Oc1cc[c]c(C(=O)NCC#N)c1 + [H] (hydrogen atom),469.1
C-H,CC(=O)Oc1c[c]cc(C(=O)NCC#N)c1 + [H] (hydrogen atom),473.8
C-H,CC(=O)Oc1[c]ccc(C(=O)NCC#N)c1 + [H] (hydrogen atom),481.1

COC1CC(=O)N(C(N)=O)C1:

bond,radicals formed,bond dissociation enthalpy (kJ/mol)
C-O,C[O] (methoxy radical) + NC(=O)N1C[CH]CC1=O,355.6
C-O,[CH3] (methyl radical) + NC(=O)N1CC([O])CC1=O,357.2
C-H,COC1[CH]N(C(N)=O)C(=O)C1 + [H] (hydrogen atom),398.0
C-H,CO[C]1CC(=O)N(C(N)=O)C1 + [H] (hydrogen atom),400.4
C-H,[CH2]OC1CC(=O)N(C(N)=O)C1 + [H] (hydrogen atom),403.1
C-H,COC1[CH]C(=O)N(C(N)=O)C1 + [H] (hydrogen atom),405.6
C-N,COC1C[N]C(=O)C1 + N[C]=O,434.9
C-N,COC1CC(=O)N([C]=O)C1 + [NH2] (amino radical),442.2
N-H,COC1CC(=O)N(C([NH])=O)C1 + [H] (hydrogen atom),484.6

C#CCCC=C=CC(N)=O:

bond,radicals formed,bond dissociation enthalpy (kJ/mol)
C-C,C#C[CH2] + [CH2]C=C=CC(N)=O,281.2
C-C,[CH]=C=CCCC#C + N[C]=O,332.9
C-C,C#CC[CH2] + [CH]=C=CC(N)=O,335.3
C-H,C#CCC[C]=C=CC(N)=O + [H] (hydrogen atom),360.0
C-H,C#CC[CH]C=C=CC(N)=O + [H] (hydrogen atom),367.6
C-H,C#C[CH]CC=C=CC(N)=O + [H] (hydrogen atom),377.5
C-H,C#CCCC=C=[C]C(N)=O + [H] (hydrogen atom),387.3
C-N,C#CCCC=C=C[C]=O + [NH2] (amino radical),419.4
N-H,C#CCCC=C=CC([NH])=O + [H] (hydrogen atom),472.5
C-C,[C]#C + [CH2]CC=C=CC(N)=O,527.9
C-H,[C]#CCCC=C=CC(N)=O + [H] (hydrogen atom),557.5

Cc1ccc(Br)cc1:

bond,radicals formed,bond dissociation enthalpy (kJ/mol)
C-Br,Cc1cc[c]cc1 + [Br] (bromine atom),344.9
C-H,[CH2]c1ccc(Br)cc1 + [H] (hydrogen atom),374.2
C-C,[CH3] (methyl radical) + Brc1cc[c]cc1,434.6
C-H,Cc1[c]cc(Br)cc1 + [H] (hydrogen atom),471.2
C-H,Cc1c[c]c(Br)cc1 + [H] (hydrogen atom),476.4